Geometry (computed, isolated molecules, Å, at the energy minimum)

CCC1=C[C@H](NC(C)=O)C1, C8H13NO

23
CCC1=C[C@H](NC(C)=O)C1 C8H13NO
C -0.37 2.87 -2.38
C -0.65 1.38 -2.47
C -0.58 0.69 -1.15
C -0.36 1.10 0.11
C -0.59 -0.27 0.71
N 0.52 -0.82 1.44
C 0.39 -1.92 2.23
C 1.67 -2.44 2.85
O -0.69 -2.45 2.43
C -0.80 -0.76 -0.76
H -0.43 3.34 -3.35
H 0.63 3.05 -1.97
H -1.09 3.36 -1.72
H -1.64 1.20 -2.90
H 0.06 0.90 -3.15
H -0.15 2.06 0.57
H -1.48 -0.38 1.32
H 1.45 -0.48 1.23
H 1.93 -3.38 2.36
H 2.50 -1.75 2.75
H 1.49 -2.65 3.90
H -0.03 -1.46 -1.10
H -1.78 -1.17 -0.98

Rotational constants (GHz): 4.233, 0.536, 0.514

CCC1=C[C@H](OC(F)(F)F)C1, C7H9F3O

20
CCC1=C[C@H](OC(F)(F)F)C1 C7H9F3O
C -1.81 -0.85 -2.50
C -0.65 0.09 -2.21
C -0.16 -0.02 -0.82
C -0.49 -0.78 0.24
C 0.63 -0.26 1.09
O 0.16 0.39 2.29
C 1.12 0.71 3.16
F 2.08 1.46 2.62
F 0.57 1.38 4.16
F 1.73 -0.37 3.68
C 0.97 0.69 -0.09
H -2.66 -0.64 -1.85
H -1.51 -1.89 -2.34
H -2.15 -0.75 -3.53
H -0.95 1.13 -2.39
H 0.18 -0.10 -2.89
H -1.23 -1.54 0.43
H 1.41 -0.97 1.35
H 0.78 1.74 0.14
H 1.97 0.59 -0.52

Rotational constants (GHz): 3.267, 0.470, 0.454

CCC1=C[C@H](c2ccc(C)cc2)C1, C13H16

29
CCC1=C[C@H](c2ccc(C)cc2)C1 C13H16
C 0.26 -1.45 4.28
C -0.37 -2.16 3.09
C 0.17 -1.70 1.79
C 1.09 -0.79 1.42
C 0.94 -1.06 -0.07
C 0.47 0.06 -0.95
C 0.99 0.23 -2.23
C 0.53 1.26 -3.05
C -0.46 2.14 -2.62
C -0.94 3.27 -3.49
C -0.97 1.97 -1.33
C -0.51 0.95 -0.51
C -0.15 -2.11 0.37
H 1.34 -1.63 4.31
H -0.16 -1.80 5.22
H 0.11 -0.38 4.21
H -0.21 -3.24 3.17
H -1.45 -2.02 3.10
H 1.72 -0.10 1.96
H 1.81 -1.54 -0.52
H 1.75 -0.44 -2.59
H 0.94 1.37 -4.05
H -0.51 4.22 -3.18
H -2.02 3.36 -3.44
H -0.66 3.10 -4.53
H -1.74 2.64 -0.97
H -0.92 0.84 0.49
H -1.15 -1.86 0.02
H 0.08 -3.15 0.11

Rotational constants (GHz): 2.295, 0.349, 0.324